Computed effects of one substituent (isolated molecules, 298.15 K, from a machine-learned potential, ±0.5 kcal/mol)

Bond dissociation enthalpy

substituent: molecule, product, bond dissociation enthalpy (kcal/mol)
- benzyl: O=C(NCF)NCCc1ccccc1, [NH]C(=O)NCCc1ccccc1 + [CH2]F, 97.0
- hydroxymethyl: O=C(NCF)NCCO, [NH]C(=O)NCCO + [CH2]F, 97.5
- fluoro: O=C(NCF)NCF, [NH]C(=O)NCF + [CH2]F, 97.9
- formyl: O=CCNC(=O)NCF, [NH]C(=O)NCC=O + [CH2]F, 97.5
- acetoxy: CC(=O)OCNC(=O)NCF, CC(=O)OCNC([NH])=O + [CH2]F, 98.2
- amino: NCNC(=O)NCF, [NH]C(=O)NCN + [CH2]F, 96.3
- cyano: N#CCNC(=O)NCF, N#CCNC([NH])=O + [CH2]F, 97.7
- methylthio: CSCNC(=O)NCF, CSCNC([NH])=O + [CH2]F, 97.1
- tert-butyl: CC(C)(C)CNC(=O)NCF, CC(C)(C)CNC([NH])=O + [CH2]F, 96.3
- nitro: O=C(NCF)NC[N+](=O)[O-], [NH]C(=O)NC[N+](=O)[O-] + [CH2]F, 98.3
- hydroxy: O=C(NCO)NCF, [NH]C(=O)NCO + [CH2]F, 98.0
- carboxy: O=C(O)CNC(=O)NCF, [NH]C(=O)NCC(=O)O + [CH2]F, 97.4

- isopropenyl: C=C(C)C1CN1C(=O)OC, C=C(C)C1[CH]N1C(=O)OC + [H], 107.5
- propargyl: C#CCC1CN1C(=O)OC, C#CCC1[CH]N1C(=O)OC + [H], 106.6
- H: COC(=O)N1CC1, COC(=O)N1[CH]C1 + [H], 103.1
- carbamoyl: COC(=O)N1CC1C(N)=O, COC(=O)N1[CH]C1C(N)=O + [H], 106.9
- 4-methoxyphenyl: COC(=O)N1CC1c1ccc(OC)cc1, COC(=O)N1[CH]C1c1ccc(OC)cc1 + [H], 106.5
- amino: COC(=O)N1CC1N, COC(=O)N1[CH]C1N + [H], 105.0

Imine formation with methylamine with CN

substituent: molecule, product, reaction enthalpy (kcal/mol)
- H: CC(=O)CC#N, CN=C(C)CC#N + O, -1.6
- methyl: CCC(=O)CC#N, CCC(CC#N)=NC + O, -0.7
- methylsulfonyl: CS(=O)(=O)CC(=O)CC#N, CN=C(CC#N)CS(C)(=O)=O + O, -3.1
- vinyl: C=CCC(=O)CC#N, C=CCC(CC#N)=NC + O, -1.7
- hydroxymethyl: N#CCC(=O)CCO, CN=C(CC#N)CCO + O, -1.4
- methoxy: COCC(=O)CC#N, CN=C(CC#N)COC + O, -1.9
- chloro: N#CCC(=O)CCl, CN=C(CCl)CC#N + O, -2.9
- hydroxy: N#CCC(=O)CO, CN=C(CO)CC#N + O, -2.0
- nitro: N#CCC(=O)C[N+](=O)[O-], CN=C(CC#N)C[N+](=O)[O-] + O, -4.5
- 4-methylphenyl: Cc1ccc(CC(=O)CC#N)cc1, CN=C(CC#N)Cc1ccc(C)cc1 + O, -1.4
- carboxy: N#CCC(=O)CC(=O)O, CN=C(CC#N)CC(=O)O + O, -2.2
- acetoxy: CC(=O)OCC(=O)CC#N, CN=C(CC#N)COC(C)=O + O, -1.9